# Enthalpies of isomers, calculated (isolated molecules, 298.15 K)

## C16H15FO (±0.3 kcal/mol)

| isomer | enthalpy above the lowest of these (kcal/mol) |
| --- | --- |
| COc1ccc(/C=C(/C)c2ccc(F)cc2)cc1 | 0.0 |
| COc1ccc(/C=C(\C)c2ccc(F)cc2)cc1 | 0.3 |

## C10H11NO2 (±0.6 kcal/mol)

| isomer | enthalpy above the lowest of these (kcal/mol) |
| --- | --- |
| Cc1ccc(CC(=O)C(N)=O)cc1 | 0.0 |
| CC(=O)C(=O)Cc1ccc(N)cc1 | 15.5 |
| N#CCC[C@H](O)Oc1ccccc1 | 23.0 |
| N[C@H](Cc1ccco1)c1ccco1 | 44.7 |
| Cc1ccc(/C(CC=O)=N/O)cc1 | 51.7 |
| O=C/C(CCc1ccccc1)=N/O | 53.6 |

## C13H17N (±0.2 kcal/mol)

| isomer | enthalpy above the lowest of these (kcal/mol) |
| --- | --- |
| Cc1ccc([C@H]2C[N@]2C2CCC2)cc1 | 0.0 |
| Cc1ccc([C@H]2C[N@@]2C2CCC2)cc1 | 2.7 |

## C8H8F6O (±0.7 kcal/mol)

| isomer | enthalpy above the lowest of these (kcal/mol) |
| --- | --- |
| O=C1CC[C@H](C(F)(F)F)C[C@@H]1C(F)(F)F | 0.0 |
| C=C[C@H](OC/C=C/C(F)(F)F)C(F)(F)F | 46.6 |

## C10H15N11O (±0.3 kcal/mol)

| isomer | enthalpy above the lowest of these (kcal/mol) |
| --- | --- |
| NNc1ncnc([C@H](NC(=O)N[C@H]2CCN2)c2nnc[nH]2)n1 | 0.0 |
| NNc1ncnc([C@H](NC(=O)N[C@@H]2CCN2)c2nnc[nH]2)n1 | 3.4 |

## C14H24OS (±0.3 kcal/mol)

| isomer | enthalpy above the lowest of these (kcal/mol) |
| --- | --- |
| CO[C@]12CCCCC[C@@]13CCSC[C@H]3CC2 | 0.0 |
| CO[C@]12CCCCC[C@]13CCSC[C@@H]3CC2 | 2.2 |
| CO[C@]12CCCCC[C@]13CCSC[C@H]3CC2 | 2.6 |
| CO[C@]12CCCCC[C@@]13CCSC[C@@H]3CC2 | 13.5 |